## Bonds broken and formed, calculated (isolated molecules, 298.15 K, bond dissociation enthalpies in kJ/mol, machine-learned potential, ±2 kJ/mol)

CCc1ccnc(C2CC2)n1 + BrBr → Br + CC(Br)c1ccnc(C2CC2)n1; broken H-C in CCc1ccnc(C2CC2)n1 369, Br-Br in BrBr 192; formed H-Br in Br 365, C-Br in CC(Br)c1ccnc(C2CC2)n1 244; ΔH 561 - 609 = -48 kJ/mol